**Torsional energies (computed, gas phase, the rest relaxed at each angle, atoms numbered as in the SMILES, hydrogens last, ±0.1 kcal/mol)**

CON1CC1

C1-O2-N3-C4 angle (degrees)  energy (kcal/mol)
0                            8.7
15                           8.7
30                           8.2
45                           6.6
60                           3.9
75                           1.5
90                           0.2
105                          0.0
120                          0.2
135                          0.5
150                          0.4
165                          0.0
180                          0.2
195                          0.0
210                          0.4
225                          0.5
240                          0.2
255                          0.0
270                          0.2
285                          1.5
300                          3.9
315                          6.6
330                          8.2
345                          8.7

CSc1ccon1

C1-S2-C3-C4 angle (degrees)  energy (kcal/mol)
0                            2.6
15                           2.7
30                           2.8
45                           3.0
60                           3.2
75                           3.4
90                           3.5
105                          3.4
120                          3.0
135                          2.2
150                          1.2
165                          0.4
180                          0.0
195                          0.4
210                          1.2
225                          2.2
240                          3.0
255                          3.4
270                          3.5
285                          3.4
300                          3.2
315                          3.0
330                          2.8
345                          2.7